Geometry, computed (isolated molecules, Å, at the energy minimum)

[SiH3][C@H]1C[C@H]1/C=C/c1ccccc1, C11H14Si:

26
[SiH3][C@H]1C[C@H]1/C=C/c1ccccc1
C -0.0764 0.9855 -0.4392
H 2.4135 -1.8895 -1.7179
C 0.7897 -0.0335 -0.5085
H 2.4921 1.1399 -1.1299
H 3.6775 -0.7092 -2.2882
C 2.2115 0.1340 -0.8472
H 4.0965 -2.6069 1.6185
H 0.4549 -1.0447 -0.3011
H 4.2055 -0.0803 0.0389
C -3.5471 -0.3500 0.2597
H -1.6693 3.0122 0.1856
H -1.6995 -1.2369 -0.3414
C 3.2877 -0.6419 -0.0917
C -3.5427 2.0348 0.5490
C -1.5008 0.8949 -0.1038
C -2.2026 -0.3163 -0.0796
H 2.4587 -1.0945 2.5009
H -4.0730 -1.2944 0.2695
C 2.9593 -0.9754 -1.5278
H 1.8219 -2.7419 0.8725
C -4.2238 0.8247 0.5791
H -4.0572 2.9539 0.7918
H 0.2962 1.9878 -0.6271
C -2.1960 2.0668 0.2073
H -5.2714 0.7953 0.8427
Si 2.8949 -1.8144 1.2878

Rotational constants (GHz): 1.943, 0.325, 0.304

[SiH3][C@H]1C[C@@H]1/C=C/c1ccccc1, C11H14Si:

26
[SiH3][C@H]1C[C@@H]1/C=C/c1ccccc1
H -2.6399 -1.9440 2.4544
H -1.4701 0.2128 2.0637
C 1.3663 0.3357 -3.6623
H 0.6061 -1.0218 -2.2003
H -1.7176 -2.7018 1.0791
H 0.4349 -2.2132 2.1781
C -1.0269 -0.6688 1.6174
H 0.7279 -0.4815 4.7730
C 0.5586 2.3537 -1.9467
C -0.2751 0.7427 -0.2765
H -0.6889 1.6055 0.2361
C -1.7280 -1.9714 1.8750
Si -0.4262 -1.3187 4.3890
H 0.0496 -1.3347 -0.1509
H 1.6730 -0.4555 -4.3322
C 1.5654 1.6664 -4.0222
C 0.7677 0.0171 -2.4525
C 0.3574 1.0231 -1.5693
C -0.4232 -1.6862 2.5786
H 2.0272 1.9110 -4.9680
H -1.6747 -0.5875 4.6940
H -0.3920 -2.5605 5.1882
H 1.3021 3.7118 -3.4291
C 1.1571 2.6752 -3.1593
H 0.2425 3.1427 -1.2765
C -0.3734 -0.4521 0.3195

Rotational constants (GHz): 2.733, 0.266, 0.256

[SiH3]/C=C\[C@H]1C[C@H]1c1ccc(Cl)cc1, C11H13ClSi:

26
[SiH3]/C=C\[C@H]1C[C@H]1c1ccc(Cl)cc1
H -0.8718 0.0054 2.3986
H -2.9583 3.2601 1.7113
C 2.0171 1.1312 -1.9753
H -0.4077 -2.4396 0.5693
H -1.3585 -0.4655 -0.6247
C 2.3795 0.0624 -2.7861
C -0.1099 -1.8217 1.4048
C -0.6707 -0.4173 1.4258
C 0.7986 -0.6714 1.1176
Si -3.1741 1.8116 1.9064
C 1.3408 -0.4316 -0.2488
H 1.2036 1.7027 -0.0817
C -1.5685 -0.0044 0.3370
C 1.5004 0.8758 -0.7130
H -3.1316 1.0480 -0.4995
H -2.4772 1.4000 3.1403
H 1.4672 -0.3868 1.9198
H 2.5254 -2.0635 -2.9929
H -0.0089 -2.3400 2.3458
H 2.1346 2.1429 -2.3342
C 1.7162 -1.4830 -1.0811
H -4.6228 1.5921 2.0896
C 2.2344 -1.2458 -2.3504
H 1.6063 -2.5018 -0.7355
Cl 3.0202 0.3705 -4.3651
C -2.5845 0.8699 0.4222

Rotational constants (GHz): 1.246, 0.259, 0.229

[SiH3]/C=C/[C@H]1C[C@H]1c1ccco1, C9H12OSi:

23
[SiH3]/C=C/[C@H]1C[C@H]1c1ccco1
C -0.8387 -1.3134 -0.6690
C 1.1832 0.1812 -1.2795
Si -1.6610 -0.1056 3.2761
H -1.5869 -1.2237 -2.7670
C 1.2039 1.5001 -1.6030
H 0.5099 2.0011 -2.2545
C 2.3272 2.0691 -0.9196
H -1.4473 0.3948 -1.9387
H 0.7619 -1.7661 -2.1186
H -1.2722 1.2895 2.9871
H -0.8126 -0.6314 4.3658
O 2.2201 -0.1080 -0.4403
C -1.0209 -0.5675 0.5850
C 0.2898 -0.9304 -1.6200
H -1.7051 -2.1634 1.7330
C -1.1292 -0.6365 -1.9866
C 2.9018 1.0508 -0.2374
C -1.4638 -1.1032 1.7321
H -0.7652 0.4885 0.5479
H -1.0538 -2.3715 -0.6139
H -3.0595 -0.1309 3.7532
H 2.6593 3.0916 -0.9383
H 3.7591 0.9849 0.4061

Rotational constants (GHz): 1.370, 0.564, 0.451

Br[C@H]1C[C@@H]1Oc1ccccc1, C9H9BrO:

20
Br[C@H]1C[C@@H]1Oc1ccccc1
C -2.5229 -1.3097 1.4727
C -2.5072 -0.3162 0.3470
H -1.1297 -1.9884 -0.1229
H -0.5084 -0.1548 -1.4928
C 1.3597 0.8501 -1.8280
H 2.0215 0.3059 1.9318
C 2.7808 1.1243 0.0867
H 3.2682 1.8285 -1.8869
C 1.8506 0.4699 0.8778
C 0.6670 0.0046 0.3082
C 2.5410 1.3180 -1.2726
H 3.6979 1.4832 0.5316
C 0.4111 0.1921 -1.0457
H -2.4387 -0.9064 2.4708
Br -3.5826 -0.6173 -1.1980
C -1.3257 -1.1954 0.5885
H -3.1361 -2.1904 1.3625
H 1.1601 0.9960 -2.8803
O -0.1967 -0.6256 1.1678
H -2.4099 0.7316 0.5818

Rotational constants (GHz): 1.811, 0.386, 0.325